Conformers (computed, gas phase, atoms numbered as in the SMILES, hydrogens last, from a machine-learned potential, ±0.1 kcal/mol)

**C#CC[C@](N)(O)[N+](=O)[O-]**

{"conformer": "1", "shape": "C2-C3-C4-N5 -179°; C3-C4-N5-H13 -173°; C3-C4-O6-H15 -80°; C3-C4-N7-O8 -72°; hydrogen bond O6-H···O9 2.07 Å", "energy_above_the_lowest_kcal_per_mol": 0.00}
{"conformer": "2", "shape": "C2-C3-C4-N5 -57°; C3-C4-N5-H13 36°; C3-C4-O6-H15 119°; C3-C4-N7-O8 34°", "energy_above_the_lowest_kcal_per_mol": 1.52}
{"conformer": "3", "shape": "C2-C3-C4-N5 56°; C3-C4-N5-H13 -57°; C3-C4-O6-H15 178°; C3-C4-N7-O8 -57°", "energy_above_the_lowest_kcal_per_mol": 1.89}
{"conformer": "4", "shape": "C2-C3-C4-N5 60°; C3-C4-N5-H13 -178°; C3-C4-O6-H15 -173°; C3-C4-N7-O8 -11°", "energy_above_the_lowest_kcal_per_mol": 1.93}
{"conformer": "5", "shape": "C2-C3-C4-N5 64°; C3-C4-N5-H13 58°; C3-C4-O6-H15 -79°; C3-C4-N7-O8 -82°; hydrogen bond O6-H···O9 2.03 Å", "energy_above_the_lowest_kcal_per_mol": 2.02}

**COC(=O)N1C[C@H](OC)CC1=O**

{"conformer": "1", "shape": "C1-O2-C3-O4 0°; O2-C3-N5-C6 179°; C6-C7-O8-C9 78°", "energy_above_the_lowest_kcal_per_mol": 0.00}
{"conformer": "2", "shape": "C1-O2-C3-O4 0°; O2-C3-N5-C6 177°; C6-C7-O8-C9 170°", "energy_above_the_lowest_kcal_per_mol": 0.20}
{"conformer": "3", "shape": "C1-O2-C3-O4 1°; O2-C3-N5-C6 -180°; C6-C7-O8-C9 173°", "energy_above_the_lowest_kcal_per_mol": 0.50}
{"conformer": "4", "shape": "C1-O2-C3-O4 1°; O2-C3-N5-C6 -180°; C6-C7-O8-C9 69°", "energy_above_the_lowest_kcal_per_mol": 0.57}
{"conformer": "5", "shape": "C1-O2-C3-O4 -1°; O2-C3-N5-C6 179°; C6-C7-O8-C9 -58°", "energy_above_the_lowest_kcal_per_mol": 1.56}

**CC/C=C/OC[C@H]1CO1**

{"conformer": "1", "shape": "C1-C2-C3-C4 118°; C3-C4-O5-C6 2°; C4-O5-C6-C7 178°; O5-C6-C7-C8 97°", "energy_above_the_lowest_kcal_per_mol": 0.00}
{"conformer": "2", "shape": "C1-C2-C3-C4 -120°; C3-C4-O5-C6 0°; C4-O5-C6-C7 179°; O5-C6-C7-C8 95°", "energy_above_the_lowest_kcal_per_mol": 0.01}
{"conformer": "3", "shape": "C1-C2-C3-C4 -120°; C3-C4-O5-C6 -1°; C4-O5-C6-C7 -180°; O5-C6-C7-C8 -154°", "energy_above_the_lowest_kcal_per_mol": 0.13}
{"conformer": "4", "shape": "C1-C2-C3-C4 117°; C3-C4-O5-C6 -4°; C4-O5-C6-C7 76°; O5-C6-C7-C8 -174°", "energy_above_the_lowest_kcal_per_mol": 0.53}
{"conformer": "5", "shape": "C1-C2-C3-C4 -118°; C3-C4-O5-C6 -5°; C4-O5-C6-C7 77°; O5-C6-C7-C8 -173°", "energy_above_the_lowest_kcal_per_mol": 0.57}

**CC/C=C\OC[C@H]1CO1**

{"conformer": "1", "shape": "C1-C2-C3-C4 -118°; C3-C4-O5-C6 178°; C4-O5-C6-C7 72°; O5-C6-C7-C8 -155°", "energy_above_the_lowest_kcal_per_mol": 0.00}
{"conformer": "2", "shape": "C1-C2-C3-C4 -120°; C3-C4-O5-C6 155°; C4-O5-C6-C7 -75°; O5-C6-C7-C8 98°", "energy_above_the_lowest_kcal_per_mol": 0.53}
{"conformer": "3", "shape": "C1-C2-C3-C4 119°; C3-C4-O5-C6 165°; C4-O5-C6-C7 173°; O5-C6-C7-C8 96°", "energy_above_the_lowest_kcal_per_mol": 0.76}
{"conformer": "4", "shape": "C1-C2-C3-C4 -113°; C3-C4-O5-C6 164°; C4-O5-C6-C7 174°; O5-C6-C7-C8 96°", "energy_above_the_lowest_kcal_per_mol": 0.77}

**CN(CS(C)(=O)=O)[C@]1(NO)CCCCc2ccccc21**

{"conformer": "1", "shape": "C1-N2-C3-S4 86°; N2-C3-S4-C5 71°; C1-N2-C8-N9 79°; N2-C8-N9-O10 -68°; C8-N9-O10-H30 128°", "energy_above_the_lowest_kcal_per_mol": 0.00}
{"conformer": "2", "shape": "C1-N2-C3-S4 -81°; N2-C3-S4-C5 -175°; C1-N2-C8-N9 -71°; N2-C8-N9-O10 -177°; C8-N9-O10-H30 120°", "energy_above_the_lowest_kcal_per_mol": 1.44}
{"conformer": "3", "shape": "C1-N2-C3-S4 -74°; N2-C3-S4-C5 -42°; C1-N2-C8-N9 -57°; N2-C8-N9-O10 -69°; C8-N9-O10-H30 130°", "energy_above_the_lowest_kcal_per_mol": 1.82}
{"conformer": "4", "shape": "C1-N2-C3-S4 -95°; N2-C3-S4-C5 -172°; C1-N2-C8-N9 159°; N2-C8-N9-O10 77°; C8-N9-O10-H30 113°; hydrogen bond N9-H···O7 2.10 Å", "energy_above_the_lowest_kcal_per_mol": 1.97}
{"conformer": "5", "shape": "C1-N2-C3-S4 -63°; N2-C3-S4-C5 -147°; C1-N2-C8-N9 49°; N2-C8-N9-O10 174°; C8-N9-O10-H30 124°; hydrogen bond N9-H···O6 2.07 Å", "energy_above_the_lowest_kcal_per_mol": 2.54}

**C[Si](C)(C)[C@H]1[C@H](Cc2ccccc2)[C@H]1B(O)O/C=N/O**

{"conformer": "1", "shape": "C1-Si2-C5-C6 123°; C5-C6-C7-C8 89°; C6-C7-C8-C9 -30°; C6-C14-B15-O16 -158°; C14-B15-O16-H40 -179°; hydrogen bond O16-H···N19 1.91 Å", "energy_above_the_lowest_kcal_per_mol": 0.00}
{"conformer": "2", "shape": "C1-Si2-C5-C6 -49°; C5-C6-C7-C8 77°; C6-C7-C8-C9 78°; C6-C14-B15-O16 -30°; C14-B15-O16-H40 179°", "energy_above_the_lowest_kcal_per_mol": 2.81}
{"conformer": "3", "shape": "C1-Si2-C5-C6 84°; C5-C6-C7-C8 78°; C6-C7-C8-C9 -97°; C6-C14-B15-O16 -33°; C14-B15-O16-H40 0°", "energy_above_the_lowest_kcal_per_mol": 3.62}
{"conformer": "4", "shape": "C1-Si2-C5-C6 -54°; C5-C6-C7-C8 -155°; C6-C7-C8-C9 -81°; C6-C14-B15-O16 -179°; C14-B15-O16-H40 -2°", "energy_above_the_lowest_kcal_per_mol": 4.08}
{"conformer": "5", "shape": "C1-Si2-C5-C6 74°; C5-C6-C7-C8 77°; C6-C7-C8-C9 -98°; C6-C14-B15-O16 -32°; C14-B15-O16-H40 0°", "energy_above_the_lowest_kcal_per_mol": 4.48}